Acidities of CS(=O)CC(N)C1CC1, computed (gas phase, 298.15 K, ±0.5 kcal/mol)

ion formed,atom,deprotonation enthalpy (kcal/mol)
[CH2-]S(=O)CC(N)C1CC1,C,371.4
CS(=O)[CH-]C(N)C1CC1,C,372.7
CS(=O)CC([NH-])C1CC1,N,380.0